**Tautomeric equilibria, calculated (isolated molecules, 298.15 K, ±1.4 to 4 kJ/mol)**

tautomer A,tautomer B,ΔH (A to B) (kJ/mol),ΔG (A to B) (kJ/mol)
O=CC1(C(=O)C2CCCC2)CCOC1,O=CC1(C(O)=C2CCCC2)CCOC1,35.9,35.2
N#Cc1cc[nH]n1,N#Cc1ccn[nH]1,3.8,3.5
CC(=O)OCCCCCC(N)=O,C=C(O)OCCCCCC(=N)O,160.3,168.5
CC(=O)OCCCCCC(N)=O,CC(=O)OCCCCC=C(N)O,103.1,104.2
CC(=O)OCCCCCC(N)=O,C=C(O)OCCCCC=C(N)O,214.3,214.5
CC(=O)OCCCCCC(N)=O,CC(=O)OCCCCCC(=N)O,55.3,58.4
CC(=O)NC1C(=O)OCC1[SiH3],CC(=O)NC1=C(O)OCC1[SiH3],93.5,93.0
CC(=O)NC1C(=O)OCC1[SiH3],C=C(O)NC1C(=O)OCC1[SiH3],112.6,115.8
CC(=O)NC1C(=O)OCC1[SiH3],CC(O)=NC1C(=O)OCC1[SiH3],46.4,49.5
CC(=O)NC1C(=O)OCC1[SiH3],CC(O)=NC1=C(O)OCC1[SiH3],153.9,151.9
C=Cc1ccccc1NC(C)=O,C=Cc1ccccc1NC(=C)O,96.7,98.3
C=Cc1ccccc1NC(C)=O,C=Cc1ccccc1N=C(C)O,33.7,35.3
C#CCCc1cccc(S)c1,C#CCC=C1C=CCC(S)=C1,107.9,108.8
C#CCCc1cccc(S)c1,C#CCC=C1C=C(S)C=CC1,124.4,124.3
C#CCCc1cccc(S)c1,C#CCCC1=CC(=S)C=CC1,87.1,91.2
C#CCCc1cccc(S)c1,C#CCCC1=CC=CC(=S)C1,99.4,102.8
CC(=O)c1ccc(Br)[nH]1,CC(=O)C1=CCC(Br)=N1,70.9,71.1
CC(=O)c1ccc(Br)[nH]1,CC(O)=C1C=CC(Br)=N1,48.5,51.8
CC(=O)c1ccc(Br)[nH]1,C=C(O)C1C=CC(Br)=N1,124.2,127.8
CC(=O)c1ccc(Br)[nH]1,C=C(O)c1ccc(Br)[nH]1,64.0,66.4
CSC1CCC(=O)C(S)C1,CSC1C=C(S)C(O)CC1,45.0,44.8
CSC1CCC(=O)C(S)C1,CSC1CCC(O)C(=S)C1,32.1,33.3
CSC1CCC(=O)C(S)C1,CSC1CCC(O)=C(S)C1,17.3,16.8
CSC1CCC(=O)C(S)C1,CSC1CC=C(O)C(S)C1,34.6,35.2
CC(C)CN=CCC(=O)O,CC(C)CNC=CC(=O)O,-22.7,-21.0
CC(C)CN=CCC(=O)O,CC(C)CN=CC=C(O)O,32.8,35.3
CC(=O)NC(N)C(=O)NCc1ccco1,CC(=O)NC(N)=C(O)NCc1ccco1,100.0,104.4
CC(=O)NC(N)C(=O)NCc1ccco1,C=C(O)NC(=N)C(O)NCc1ccco1,159.3,166.2
CC(=O)NC(N)C(=O)NCc1ccco1,CC(=O)N=C(N)C(O)NCc1ccco1,66.7,69.6
CC(=O)NC(N)C(=O)NCc1ccco1,C=C(O)NC(N)C(=O)NCc1ccco1,110.0,114.8
O=C(NC1CCOC1)NC(Cc1c[nH]nn1)C1CCCCO1,O=C(NC1CCOC1)NC(Cc1cnn[nH]1)C1CCCCO1,3.6,4.1
O=C(NC1CCOC1)NC(Cc1c[nH]nn1)C1CCCCO1,OC(=NC1CCOC1)NC(Cc1cnn[nH]1)C1CCCCO1,73.0,77.3
O=C(NC1CCOC1)NC(Cc1c[nH]nn1)C1CCCCO1,OC(=NC1CCOC1)NC(Cc1cn[nH]n1)C1CCCCO1,56.0,59.9
O=C(NC1CCOC1)NC(Cc1c[nH]nn1)C1CCCCO1,OC(=NC1CCOC1)NC(Cc1c[nH]nn1)C1CCCCO1,80.4,84.1
O=C(O)CO[SiH2]B(O)O,OB(O)[SiH2]OC=C(O)O,114.6,113.8